Geometry and vibrations (computed, isolated molecules, Å, at the energy minimum)

S[C@@H]1N[C@@H]1C1CCC1, C6H11NS:

19
S[C@@H]1N[C@@H]1C1CCC1 C6H11NS
S -1.73 -0.19 -2.35
C -0.94 1.25 -1.67
N 0.50 1.47 -1.80
C -0.07 1.09 -0.49
C 0.23 -0.24 0.12
C 1.44 -0.35 1.08
C 0.59 -1.30 1.96
C -0.67 -0.73 1.29
H -1.80 0.26 -3.61
H -1.53 2.16 -1.76
H 0.91 0.64 -2.21
H -0.07 1.91 0.22
H 0.28 -1.01 -0.65
H 1.61 0.60 1.59
H 2.38 -0.72 0.68
H 0.68 -1.21 3.04
H 0.75 -2.34 1.68
H -1.06 0.12 1.85
H -1.49 -1.40 1.04

Frequencies (harmonic, cm-1): 48, 111, 141, 199, 239, 327, 358, 400, 505, 628, 703, 772, 786, 854, 872, 912, 929, 939, 962, 984, 1047, 1057, 1104, 1117, 1159, 1179, 1207, 1231, 1259, 1263, 1267, 1277, 1288, 1295, 1334, 1343, 1461, 1483, 1491, 1519, 2696, 3055, 3057, 3070, 3071, 3117, 3120, 3130, 3136, 3176, 3485
Zero-point energy: 101.7 kcal/mol
Entropy at 298.15 K (vibrations below 60 cm^-1 counted as 60): 380.0 J/(mol K)
Rotational constants (GHz): 3.285, 1.048, 0.881

S[C@@H]1N[C@H]1C1CCC1, C6H11NS:

19
S[C@@H]1N[C@H]1C1CCC1 C6H11NS
S 2.33 2.77 0.66
C 1.00 1.59 0.75
N 1.23 0.24 1.27
C 1.05 0.44 -0.18
C -0.19 -0.14 -0.79
C -1.50 -0.12 0.02
C -1.81 -1.53 -0.54
C -0.30 -1.68 -0.85
H 2.29 3.14 1.95
H 0.03 2.00 1.01
H 2.22 0.14 1.48
H 1.95 0.37 -0.78
H -0.34 0.30 -1.78
H -2.21 0.68 -0.19
H -1.29 -0.16 1.08
H -2.40 -1.47 -1.46
H -2.26 -2.25 0.13
H -0.02 -2.18 -1.78
H 0.22 -2.13 -0.01

Frequencies (harmonic, cm-1): 75, 106, 154, 191, 259, 271, 372, 406, 563, 638, 740, 764, 793, 853, 866, 913, 925, 942, 962, 986, 1040, 1059, 1093, 1118, 1143, 1162, 1201, 1225, 1260, 1260, 1264, 1274, 1281, 1294, 1313, 1385, 1459, 1482, 1491, 1518, 2690, 3054, 3062, 3065, 3070, 3117, 3124, 3129, 3137, 3171, 3510
Zero-point energy: 101.8 kcal/mol
Entropy at 298.15 K (vibrations below 60 cm^-1 counted as 60): 377.4 J/(mol K)
Rotational constants (GHz): 5.475, 0.792, 0.775